## Deprotonation enthalpies (calculated, gas phase, 298.15 K, ±0.02 eV)

### CS(=O)(=O)CC(N)CCl

ion formed,atom,deprotonation enthalpy (eV)
CS(=O)(=O)[CH-]C(N)CCl,C,15.510
[CH2-]S(=O)(=O)CC(N)CCl,C,15.557
CS(=O)(=O)CC([NH-])CCl,N,15.930

### CS(=O)(=O)CC(N)CF

ion formed,atom,deprotonation enthalpy (eV)
CS(=O)(=O)[CH-]C(N)CF,C,15.613
[CH2-]S(=O)(=O)CC(N)CF,C,15.668
CS(=O)(=O)CC([NH-])CF,N,16.054

### CS(=O)(=O)CC(N)CS(C)(=O)=O

ion formed,atom,deprotonation enthalpy (eV)
[CH2-]S(=O)(=O)CC(N)CS(C)(=O)=O,C,15.352
CS(=O)(=O)[CH-]C(N)CS(C)(=O)=O,C,15.354
CS(=O)(=O)CC([NH-])CS(C)(=O)=O,N,15.830

### CS(=O)(=O)CC(N)Cc1ccccc1

ion formed,atom,deprotonation enthalpy (eV)
[CH2-]S(=O)(=O)CC(N)Cc1ccccc1,C,15.699
CS(=O)(=O)[CH-]C(N)Cc1ccccc1,C,15.748
CS(=O)(=O)CC([NH-])Cc1ccccc1,N,16.173